Bonds broken and formed (calculated, isolated molecules, 298.15 K, bond dissociation enthalpies in kJ/mol, from a machine-learned potential, ±2 kJ/mol)

CC(C)CSCC#N + hydrogen bromide (Br) -> CC(C)CBr + N#CCS; broken C-S in CC(C)CSCC#N 322.4, Br-H in hydrogen bromide (Br) 364.7; formed C-Br in CC(C)CBr 300.2, S-H in N#CCS 368.3; ΔH 687.1 - 668.5 = 18.6 kJ/mol

N#Cc1csc(O)n1 + methane (C) -> acetonitrile (CC#N) + Oc1nccs1; broken C-C in N#Cc1csc(O)n1 557.9, C-H in methane (C) 438.0; formed C-C in acetonitrile (CC#N) 511.7, C-H in Oc1nccs1 480.1; ΔH 995.9 - 991.8 = 4.1 kJ/mol

NN1CCC(CO)CC1 + chloromethane (CCl) -> CC(O)C1CCN(N)CC1 + hydrogen chloride (Cl); broken C-H in NN1CCC(CO)CC1 398.4, C-Cl in chloromethane (CCl) 349.7; formed C-C in CC(O)C1CCN(N)CC1 363.6, H-Cl in hydrogen chloride (Cl) 431.1; ΔH 748.1 - 794.7 = -46.6 kJ/mol

c1csc(N2CC2)c1 + chlorine (ClCl) -> ClC1CN1c1cccs1 + hydrogen chloride (Cl); broken C-H in c1csc(N2CC2)c1 430.3, Cl-Cl in chlorine (ClCl) 242.0; formed C-Cl in ClC1CN1c1cccs1 369.3, H-Cl in hydrogen chloride (Cl) 431.1; ΔH 672.3 - 800.4 = -128.1 kJ/mol

CCCC(=O)OC(C)C + hydrogen chloride (Cl) -> chloromethane (CCl) + CCC(=O)OC(C)C; broken C-C in CCCC(=O)OC(C)C 375.5, Cl-H in hydrogen chloride (Cl) 431.1; formed C-Cl in chloromethane (CCl) 349.7, C-H in CCC(=O)OC(C)C 425.8; ΔH 806.6 - 775.5 = 31.1 kJ/mol

CCCOCC=O + hydrogen peroxide (OO) -> water (O) + O=CCOCCCO; broken H-C in CCCOCC=O 425.7, O-O in hydrogen peroxide (OO) 209.5; formed H-O in water (O) 496.4, C-O in O=CCOCCCO 397.7; ΔH 635.2 - 894.1 = -258.9 kJ/mol

Nc1cocc1C(=O)O + chloromethane (CCl) -> methane (C) + Nc1coc(Cl)c1C(=O)O; broken H-C in Nc1cocc1C(=O)O 502.7, C-Cl in chloromethane (CCl) 349.7; formed H-C in methane (C) 438.0, C-Cl in Nc1coc(Cl)c1C(=O)O 419.3; ΔH 852.4 - 857.3 = -4.9 kJ/mol

O=C(Br)CC1CO1 + hydrogen ([H][H]) -> CC(=O)Br + ethylene oxide (C1CO1); broken C-C in O=C(Br)CC1CO1 379.4, H-H in hydrogen ([H][H]) 435.4; formed C-H in CC(=O)Br 409.6, C-H in ethylene oxide (C1CO1) 434.8; ΔH 814.8 - 844.4 = -29.6 kJ/mol